Enthalpies of isomers of C9H9BrO3, calculated (isolated molecules, 298.15 K, from a machine-learned potential, ±0.6 kcal/mol):

{"isomer": "O=C(CBr)OCOc1ccccc1", "relative_enthalpy_kcal_per_mol": 13.3}
{"isomer": "O=C(O)C[C@@H](Br)Oc1ccccc1", "relative_enthalpy_kcal_per_mol": 0.0}
{"isomer": "O=C(O)[C@@H](Br)COc1ccccc1", "relative_enthalpy_kcal_per_mol": 5.6}
{"isomer": "O=C(OCc1ccccc1)[C@@H](O)Br", "relative_enthalpy_kcal_per_mol": 4.8}
{"isomer": "O=C(O)[C@@H](CBr)Oc1ccccc1", "relative_enthalpy_kcal_per_mol": 5.9}
{"isomer": "O=C(OCBr)[C@@H](O)c1ccccc1", "relative_enthalpy_kcal_per_mol": 7.6}
{"isomer": "COc1cccc(C(=O)OCBr)c1", "relative_enthalpy_kcal_per_mol": 12.3}
{"isomer": "O=C(COc1ccccc1)OCBr", "relative_enthalpy_kcal_per_mol": 17.6}